**Bond dissociation enthalpies of hydroxycyclopropane, OC1CC1, calculated (gas phase, 298.15 K, ±1.6 kJ/mol)**

bond	radicals formed	bond dissociation enthalpy (kJ/mol)
C-H	OC1[CH]C1 + hydrogen atom, [H]	455.0
C-H	O[C]1CC1 + hydrogen atom, [H]	429.6
C-O	hydroxyl radical, [OH] + [CH]1CC1	429.6
O-H	[O]C1CC1 + hydrogen atom, [H]	388.2